Reaction thermochemistry, computed (gas phase, 298.15 K, ±0.7 kcal/mol):

{"reaction": "NC1CC(=O)N([N+](=O)[O-])C1 + chlorine, ClCl -> NC1(Cl)CC(=O)N([N+](=O)[O-])C1 + hydrogen chloride, Cl", "type": "chlorination of a saturated carbon", "delta_h_kcal_per_mol": -33.2}
{"reaction": "NCC1CC(=O)N(C(=O)O)C1 + chlorine, ClCl -> NCC1(Cl)CC(=O)N(C(=O)O)C1 + hydrogen chloride, Cl", "type": "chlorination of a saturated carbon", "delta_h_kcal_per_mol": -31.1}
{"reaction": "NCC1CC(=O)N(C(F)(F)F)C1 + methane, C -> CC1CC(=O)N(C(F)(F)F)C1 + methylamine, CN", "type": "exchange of groups with methane", "delta_h_kcal_per_mol": 5.0}